Distorted molecules, calculated forces (eV/Å, ±0.009) and positions (Å). Atoms in the order of the SMILES, hydrogens last

[N-]=[N+]=N/C=C\Cl

Energy above the relaxed shape: 0.169 eV

8
forces, positions
N 0.006 -0.003 0.005 1.672 -1.305 2.229
N -0.019 0.002 -0.011 1.275 -0.746 1.328
N 0.040 0.015 -0.009 0.993 -0.096 0.313
C -0.129 -0.033 0.026 -0.373 -0.048 -0.005
C -2.617 0.146 -0.690 -0.824 0.624 -1.064
Cl -0.063 -0.027 0.026 0.202 1.487 -2.131
H 0.010 0.009 -0.010 -1.073 -0.573 0.632
H 2.770 -0.108 0.661 -1.978 0.660 -1.326

C=C[C@H](C[C@@H](C=C)c1ccco1)C(=C)C

Energy above the relaxed shape: 5.664 eV

33
forces, positions
C 3.563 6.888 3.034 2.176 2.907 -0.047
C -2.200 -5.898 -3.561 2.106 1.744 -0.509
C 1.872 3.407 5.967 0.770 0.884 -0.596
C -2.955 -1.567 1.029 1.178 -0.356 0.269
C 0.298 5.439 -3.874 -0.208 -1.318 0.546
C 2.051 -2.811 2.864 0.083 -2.554 1.125
C 1.101 2.909 4.147 0.012 -3.751 0.466
C 1.645 -2.578 2.493 -1.194 -0.405 1.180
C 4.380 1.130 5.204 -2.509 -0.183 0.981
C -2.952 5.014 3.903 -2.929 0.365 2.175
C -1.237 -1.916 -1.126 -1.855 0.554 3.072
O -0.475 1.403 -1.828 -0.813 -0.152 2.536
C 1.874 -2.700 -0.436 0.127 0.797 -1.874
C 0.373 -3.261 -6.962 -1.076 1.323 -1.960
C -0.226 11.290 -4.393 0.882 -0.200 -2.856
H 0.492 -0.779 -1.199 1.441 3.450 0.612
H -2.991 -1.480 0.210 3.272 3.486 -0.101
H 0.385 0.663 0.170 2.883 1.190 -1.035
H 1.380 -2.022 -1.524 0.060 1.593 0.124
H 0.295 0.785 -0.037 1.852 -1.110 -0.161
H 0.216 -0.220 -1.388 1.451 -0.034 1.316
H 0.232 -0.858 0.375 -0.612 -1.335 -0.492
H -1.519 -0.784 -2.375 0.609 -2.427 2.204
H 0.038 -1.238 -0.451 0.373 -4.549 1.061
H -0.947 -0.762 -2.711 -0.278 -3.667 -0.502
H -3.693 -1.255 -5.798 -3.031 -0.345 0.211
H 2.512 -2.172 -0.615 -3.941 1.029 2.368
H -0.391 -0.196 -0.804 -1.703 0.926 4.094
H -1.790 2.748 3.167 -1.517 2.006 -1.409
H 0.343 0.561 1.592 -1.563 1.113 -2.983
H -2.363 -0.433 1.294 1.978 0.191 -3.197
H 0.993 -8.666 3.528 1.033 -1.040 -2.517
H -0.301 -0.641 0.108 0.386 -0.146 -3.824

O=[N+]([O-])CCC(Cl)Cl

Energy above the relaxed shape: 0.993 eV

13
forces, positions
O 0.084 -1.089 1.215 -1.374 -0.068 2.251
N 2.394 -13.440 3.484 -1.330 0.347 1.104
O -2.650 15.353 -4.617 -1.503 1.365 0.802
C 0.117 -0.805 0.000 -0.946 -0.625 0.038
C -0.047 -0.037 -0.016 0.567 -0.643 -0.103
C 0.016 0.000 0.007 1.145 0.649 -0.648
Cl -0.001 0.006 -0.003 0.573 0.949 -2.301
Cl -0.009 0.015 -0.002 2.914 0.558 -0.620
H 0.055 -0.031 -0.085 -1.311 -1.593 0.365
H -0.011 0.016 0.015 -1.437 -0.299 -0.874
H -0.004 -0.002 0.008 1.022 -0.841 0.868
H 0.019 0.013 0.006 0.842 -1.454 -0.775
H 0.035 0.001 -0.011 0.861 1.518 -0.063